Computed positions (Å), displacements from the relaxed shape (Å), forces (eV/Å, ±0.009) and work on the way back, half of force times distance (eV), a distorted molecule. Atoms in the order of the SMILES, hydrogens last

COc1ccc(COC(=O)/C=C\CN)cc1:

C1: at (4.023, 2.993, 0.172); moved by (-0.054, 0.092, -0.025); force (0.333, -4.667, 1.787); work (0.246)
O2: at (3.039, 3.129, -0.815); moved by (-0.016, 0.020, -0.057); force (0.843, -0.706, 0.670); work (0.033)
C3: at (2.300, 1.948, -1.090); moved by (0.023, -0.091, -0.022); force (1.905, 3.983, 1.187); work (0.172)
C4: at (1.359, 2.303, -2.007); moved by (0.075, 0.034, 0.016); force (-3.040, -3.502, -1.271); work (0.184)
C5: at (0.492, 1.253, -2.469); moved by (0.047, 0.014, -0.064); force (2.864, 0.935, 2.536); work (0.007)
C6: at (0.540, -0.004, -1.934); moved by (-0.029, 0.032, -0.088); force (1.815, -1.958, 2.536); work (0.169)
C7: at (-0.341, -1.220, -2.219); moved by (0.023, -0.086, 0.037); force (-2.820, 7.770, -4.092); work (0.442)
O8: at (-1.609, -0.922, -1.560); moved by (0.043, 0.081, 0.051); force (-0.433, -1.446, 0.032); work (0.067)
C9: at (-1.818, -1.531, -0.367); moved by (-0.095, -0.032, -0.005); force (7.323, -1.408, 0.432); work (0.326)
O10: at (-0.808, -2.109, 0.212); moved by (0.001, -0.032, 0.029); force (-3.993, 1.443, -1.874); work (0.052)
C11: at (-3.067, -1.282, 0.173); moved by (-0.014, -0.040, -0.044); force (-2.432, 0.204, 2.416); work (0.040)
C12: at (-3.362, -1.484, 1.495); moved by (-0.004, -0.025, -0.008); force (-1.440, -0.641, 0.763); work (-0.008)
C13: at (-2.506, -2.122, 2.678); moved by (-0.047, -0.146, 0.095); force (3.063, 4.421, -3.599); work (0.566)
N14: at (-2.900, -1.670, 3.937); moved by (0.114, -0.058, 0.048); force (-4.186, 5.134, -2.105); work (0.438)
C15: at (1.474, -0.184, -0.895); moved by (-0.082, 0.066, 0.000); force (2.567, -3.583, 1.809); work (0.223)
C16: at (2.460, 0.766, -0.424); moved by (0.044, -0.009, 0.079); force (-8.314, 0.310, -7.005); work (0.461)
H17: at (3.617, 2.632, 1.204); moved by (-0.046, 0.046, 0.047); force (0.243, 0.682, -1.707); work (0.030)
H18: at (4.866, 2.204, -0.038); moved by (0.071, 0.048, 0.112); force (-1.741, 0.781, -0.256); work (0.057)
H19: at (4.642, 3.785, 0.375); moved by (0.066, -0.072, 0.059); force (0.508, 2.823, -0.132); work (0.089)
H20: at (1.063, 3.286, -2.268); moved by (-0.131, 0.028, 0.182); force (0.652, 0.818, -0.234); work (0.053)
H21: at (-0.205, 1.449, -3.144); moved by (0.116, 0.025, 0.003); force (-2.940, 1.079, -2.983); work (0.162)
H22: at (0.062, -2.102, -2.060); moved by (0.013, 0.009, -0.038); force (1.638, -4.097, 1.151); work (0.030)
H23: at (-0.601, -1.011, -3.371); moved by (-0.004, 0.063, -0.055); force (0.270, -1.222, 2.318); work (0.103)
H24: at (-3.803, -0.825, -0.486); moved by (-0.006, 0.023, -0.027); force (0.090, -0.146, 0.245); work (0.005)
H25: at (-4.450, -1.241, 1.774); moved by (-0.081, 0.001, -0.053); force (1.760, -0.232, -0.181); work (0.067)
H26: at (-1.419, -1.690, 2.462); moved by (0.018, -0.051, 0.048); force (-1.768, -1.082, -0.074); work (-0.010)
H27: at (-2.393, -3.134, 2.487); moved by (0.041, -0.068, -0.031); force (-0.245, -2.095, 0.247); work (-0.062)
H28: at (-2.893, -0.564, 3.989); moved by (0.005, 0.055, -0.057); force (0.073, -3.297, -0.170); work (0.086)
H29: at (-2.470, -1.995, 4.688); moved by (0.025, 0.081, 0.065); force (2.455, -1.927, 3.592); work (-0.069)
H30: at (1.675, -1.371, -0.438); moved by (0.026, -0.145, -0.001); force (-1.010, 3.632, -1.325); work (0.276)
H31: at (3.137, 0.504, 0.154); moved by (-0.038, -0.071, -0.083); force (5.962, -2.006, 5.292); work (0.262)

Sum of the work: 4.496 eV. Energy above the relaxed shape: 4.591 eV